Calculated positions (Å) and forces (eV/Å, ±0.009), distorted molecules. Atoms in the order of the SMILES, hydrogens last

N#CC/C=N/OC(=O)Cc1ccncc1

Energy above the relaxed shape: 1.50 eV

N1: at (-5.09, -1.86, 3.14); force (2.10, 3.35, -1.80)
C2: at (-4.53, -0.95, 2.61); force (-3.00, -4.58, 2.33)
C3: at (-3.86, 0.08, 1.91); force (2.25, 1.13, -2.74)
C4: at (-2.46, -0.40, 1.35); force (-1.45, -0.79, 4.52)
N5: at (-2.24, -0.27, 0.14); force (1.17, 0.09, -1.85)
O6: at (-0.91, -0.76, -0.11); force (-0.94, -0.11, 0.16)
C7: at (-0.54, -0.58, -1.42); force (3.65, -1.61, 3.95)
O8: at (-1.10, -0.02, -2.23); force (-3.43, 2.59, -4.03)
C9: at (0.87, -1.09, -1.54); force (0.27, 0.71, -1.15)
C10: at (1.91, -0.11, -1.08); force (-1.26, 1.53, -0.26)
C11: at (2.65, -0.24, 0.04); force (-0.34, -4.87, 1.97)
C12: at (3.59, 0.64, 0.49); force (0.96, 3.50, -1.41)
N13: at (3.82, 1.82, -0.17); force (-2.21, -1.49, -0.95)
C14: at (2.93, 1.98, -1.26); force (5.68, 5.20, 2.85)
C15: at (2.02, 1.17, -1.67); force (-3.84, -4.55, -2.99)
H16: at (-4.39, 0.48, 1.01); force (-0.04, -0.41, 0.96)
H17: at (-3.64, 0.91, 2.57); force (-0.07, 0.38, 0.28)
H18: at (-1.80, -0.88, 2.16); force (-0.54, 0.75, -1.58)
H19: at (0.94, -1.98, -1.00); force (0.36, -1.61, 0.90)
H20: at (1.00, -1.30, -2.60); force (0.17, -0.09, 0.01)
H21: at (2.58, -1.24, 0.59); force (0.03, 1.63, -0.71)
H22: at (4.18, 0.52, 1.35); force (0.33, -0.47, 0.63)
H23: at (3.05, 2.94, -1.79); force (0.11, -0.46, 0.35)
H24: at (1.47, 1.37, -2.60); force (0.04, 0.18, 0.56)

C=C/C=C(\Br)C(=O)c1ccc(F)cc1

Energy above the relaxed shape: 3.30 eV

C1: at (1.13, 3.55, -1.36); force (0.06, 0.03, -0.07)
C2: at (0.35, 3.26, -0.31); force (0.13, -0.17, 0.16)
C3: at (0.18, 1.90, 0.16); force (0.43, 1.60, -0.97)
C4: at (-0.57, 1.50, 1.21); force (0.14, 2.69, -1.97)
Br5: at (-1.52, 2.72, 2.28); force (0.16, -0.49, -0.08)
C6: at (-0.54, 0.17, 1.35); force (-2.23, -2.39, 13.48)
O7: at (-0.78, -0.15, 2.88); force (0.88, 1.26, -5.95)
C8: at (-0.36, -1.01, 0.73); force (0.48, -1.77, -3.80)
C9: at (0.26, -2.17, 1.21); force (0.19, -0.16, 0.46)
C10: at (0.46, -3.26, 0.37); force (-0.17, 0.18, 0.13)
C11: at (0.01, -3.18, -0.93); force (-0.07, 0.03, -0.17)
F12: at (0.19, -4.23, -1.74); force (0.02, 0.01, 0.01)
C13: at (-0.64, -2.06, -1.43); force (-0.17, 0.02, -0.07)
C14: at (-0.81, -0.97, -0.59); force (0.13, -1.03, -1.02)
H15: at (1.25, 4.56, -1.71); force (-0.01, 0.01, -0.03)
H16: at (1.67, 2.77, -1.89); force (0.01, 0.01, 0.01)
H17: at (-0.18, 4.04, 0.21); force (0.00, 0.00, 0.00)
H18: at (0.72, 1.13, -0.37); force (-0.05, 0.04, -0.08)
H19: at (0.58, -2.20, 2.24); force (0.06, 0.09, -0.03)
H20: at (0.95, -4.16, 0.72); force (-0.01, 0.03, 0.04)
H21: at (-0.99, -2.06, -2.45); force (-0.01, -0.03, -0.03)
H22: at (-1.32, -0.09, -0.96); force (0.03, 0.03, -0.02)

C/C=C/C=C\CC

Energy above the relaxed shape: 8.22 eV

C1: at (0.02, 2.55, -2.13); force (1.97, -2.78, -18.64)
C2: at (0.25, 1.21, -2.08); force (0.37, 2.25, -5.00)
C3: at (0.23, 0.76, -0.98); force (0.97, -9.99, 14.61)
C4: at (0.56, -0.89, -0.56); force (-0.63, 5.29, -13.25)
C5: at (0.60, -1.58, 0.44); force (0.25, -5.58, 9.31)
C6: at (0.35, -1.05, 1.84); force (-4.76, 2.82, -2.26)
C7: at (-0.92, -1.55, 2.52); force (1.06, 10.65, 0.34)
H8: at (-0.76, 2.72, -3.07); force (0.58, -0.30, 2.38)
H9: at (0.75, 3.10, -2.92); force (-0.35, -1.10, 2.09)
H10: at (-0.17, 3.16, -1.55); force (-3.31, 9.65, 11.22)
H11: at (0.43, 0.65, -2.89); force (0.63, -1.74, -3.09)
H12: at (0.08, 1.18, 0.03); force (-0.09, 0.78, -1.15)
H13: at (0.68, -1.47, -1.69); force (-0.19, 1.42, 3.18)
H14: at (0.75, -2.73, 0.55); force (-0.13, 2.01, -1.02)
H15: at (0.27, 0.05, 1.97); force (0.21, -0.29, -1.00)
H16: at (0.91, -1.25, 2.58); force (5.81, -1.91, 4.14)
H17: at (-1.01, -2.43, 2.50); force (-0.46, -12.84, 0.08)
H18: at (-1.24, -1.21, 3.50); force (1.02, 0.35, 0.18)
H19: at (-1.70, -1.28, 1.94); force (-2.94, 1.31, -2.12)